**Geometry and vibrations, calculated (isolated molecules, Å, at the energy minimum)**

**COc1ccc([C@H](O)Cc2cccs2)cc1, C13H14O2S**

Frequencies (harmonic, cm-1): 17, 31, 32, 77, 97, 116, 170, 188, 244, 265, 298, 307, 317, 327, 411, 421, 445, 477, 514, 559, 577, 588, 628, 646, 704, 710, 734, 747, 764, 824, 829, 842, 851, 870, 914, 948, 962, 985, 1025, 1031, 1061, 1078, 1083, 1094, 1124, 1136, 1183, 1193, 1209, 1213, 1236, 1267, 1281, 1290, 1316, 1337, 1340, 1391, 1394, 1410, 1457, 1480, 1482, 1487, 1506, 1518, 1554, 1581, 1631, 1664, 3004, 3021, 3052, 3089, 3105, 3158, 3171, 3183, 3204, 3205, 3220, 3222, 3254, 3833
Zero-point energy: 151.8 kcal/mol
Entropy at 298.15 K (vibrations below 60 cm^-1 counted as 60): 513.9 J/(mol K)
Rotational constants (GHz): 0.723, 0.309, 0.243

30
COc1ccc([C@H](O)Cc2cccs2)cc1
C 1.33 1.09 4.12
O 1.35 1.89 2.95
C 1.23 1.24 1.76
C 1.08 -0.13 1.62
C 0.98 -0.69 0.35
C 1.02 0.10 -0.79
C 0.84 -0.50 -2.16
O 1.73 0.06 -3.12
C -0.56 -0.25 -2.72
C -1.63 -0.84 -1.86
C -2.36 -0.23 -0.88
C -3.23 -1.11 -0.19
C -3.16 -2.39 -0.66
S -2.02 -2.52 -1.94
C 1.17 1.49 -0.64
C 1.28 2.05 0.62
H 2.16 0.38 4.11
H 0.39 0.55 4.21
H 1.45 1.77 4.95
H 1.04 -0.78 2.49
H 0.85 -1.76 0.25
H 1.00 -1.58 -2.08
H 2.62 0.00 -2.76
H -0.60 -0.66 -3.73
H -0.71 0.83 -2.79
H -2.25 0.82 -0.65
H -3.89 -0.81 0.61
H -3.71 -3.26 -0.34
H 1.21 2.12 -1.51
H 1.40 3.12 0.75

**CC/C(O)=C\Cc1ccccc1, C11H14O**

Frequencies (harmonic, cm-1): 17, 33, 50, 82, 191, 215, 248, 249, 304, 342, 411, 412, 455, 460, 552, 589, 621, 629, 710, 752, 785, 794, 811, 852, 861, 912, 941, 989, 1004, 1006, 1019, 1050, 1078, 1097, 1099, 1115, 1172, 1197, 1199, 1222, 1226, 1266, 1302, 1317, 1340, 1352, 1370, 1410, 1447, 1477, 1487, 1495, 1506, 1518, 1532, 1632, 1653, 1739, 3037, 3045, 3054, 3084, 3114, 3121, 3123, 3139, 3168, 3174, 3185, 3193, 3206, 3827
Zero-point energy: 140.2 kcal/mol
Entropy at 298.15 K (vibrations below 60 cm^-1 counted as 60): 451.8 J/(mol K)
Rotational constants (GHz): 1.989, 0.449, 0.414

26
CC/C(O)=C\Cc1ccccc1
C 1.82 2.71 -0.67
C 1.18 2.51 0.71
C -0.28 2.21 0.61
O -0.96 3.31 0.14
C -0.91 1.06 0.89
C -0.28 -0.21 1.37
C -0.40 -1.35 0.39
C -0.11 -1.17 -0.96
C -0.20 -2.23 -1.85
C -0.59 -3.49 -1.41
C -0.89 -3.68 -0.07
C -0.79 -2.62 0.83
H 2.87 2.98 -0.57
H 1.76 1.80 -1.26
H 1.31 3.50 -1.21
H 1.29 3.42 1.30
H 1.68 1.71 1.24
H -1.89 3.09 0.05
H -1.98 1.02 0.73
H -0.74 -0.51 2.31
H 0.78 -0.04 1.59
H 0.18 -0.19 -1.31
H 0.03 -2.08 -2.90
H -0.66 -4.32 -2.10
H -1.19 -4.66 0.29
H -1.03 -2.77 1.87

**N#Cc1ccc(C[C@](N)(O)CO)cc1, C10H12N2O2**

Frequencies (harmonic, cm-1): 47, 57, 66, 128, 143, 172, 220, 273, 282, 320, 330, 348, 382, 414, 419, 446, 472, 493, 536, 548, 562, 580, 656, 714, 759, 795, 850, 864, 875, 886, 901, 981, 986, 1002, 1042, 1063, 1082, 1095, 1128, 1140, 1200, 1206, 1219, 1230, 1239, 1314, 1320, 1348, 1358, 1380, 1417, 1443, 1447, 1481, 1515, 1548, 1610, 1660, 1668, 2280, 3018, 3054, 3104, 3123, 3182, 3186, 3209, 3210, 3501, 3586, 3784, 3790
Zero-point energy: 132.5 kcal/mol
Entropy at 298.15 K (vibrations below 60 cm^-1 counted as 60): 476.2 J/(mol K)
Rotational constants (GHz): 1.684, 0.348, 0.317

26
N#Cc1ccc(C[C@](N)(O)CO)cc1
N 2.49 -4.14 3.03
C 1.95 -3.42 2.30
C 1.28 -2.52 1.40
C 1.93 -2.09 0.24
C 1.28 -1.22 -0.62
C -0.01 -0.76 -0.35
C -0.69 0.21 -1.27
C -0.42 1.67 -0.90
N -1.12 2.51 -1.85
O 0.97 1.97 -0.96
C -0.95 2.04 0.48
O -2.32 1.76 0.61
C -0.65 -1.21 0.81
C -0.01 -2.08 1.68
H 2.93 -2.44 0.03
H 1.78 -0.89 -1.53
H -1.77 0.04 -1.26
H -0.33 0.06 -2.29
H -0.81 3.46 -1.74
H -0.90 2.23 -2.80
H 1.43 1.38 -0.35
H -0.73 3.09 0.65
H -0.43 1.46 1.25
H -2.74 2.15 -0.16
H -1.65 -0.86 1.03
H -0.51 -2.42 2.58

**C=C(C)CC(=O)/C=C/C(C)C, C10H16O**

Frequencies (harmonic, cm-1): 18, 34, 64, 90, 127, 149, 168, 190, 228, 254, 279, 341, 370, 391, 413, 436, 483, 516, 572, 684, 712, 828, 853, 870, 904, 912, 935, 951, 972, 977, 994, 1008, 1047, 1070, 1133, 1146, 1182, 1208, 1267, 1281, 1310, 1321, 1334, 1348, 1375, 1401, 1420, 1421, 1450, 1477, 1490, 1494, 1497, 1498, 1508, 1517, 1691, 1702, 1726, 3030, 3032, 3034, 3044, 3054, 3096, 3104, 3109, 3112, 3120, 3121, 3132, 3140, 3148, 3167, 3229
Zero-point energy: 148.3 kcal/mol
Entropy at 298.15 K (vibrations below 60 cm^-1 counted as 60): 476.5 J/(mol K)
Rotational constants (GHz): 1.535, 0.608, 0.506

27
C=C(C)CC(=O)/C=C/C(C)C
C -1.80 -1.92 -0.67
C -2.30 -0.74 -0.32
C -3.26 -0.59 0.83
C -1.95 0.52 -1.07
C -1.38 1.59 -0.14
O -2.09 2.49 0.26
C 0.02 1.51 0.30
C 0.89 0.56 -0.08
C 2.31 0.46 0.38
C 3.25 0.58 -0.81
C 2.53 -0.85 1.12
H -1.12 -2.02 -1.51
H -2.07 -2.83 -0.14
H -2.86 0.10 1.58
H -4.20 -0.15 0.48
H -3.47 -1.55 1.30
H -1.26 0.30 -1.87
H -2.86 0.95 -1.49
H 0.32 2.29 0.98
H 0.56 -0.23 -0.75
H 2.50 1.29 1.07
H 3.06 -0.23 -1.53
H 4.29 0.50 -0.49
H 3.12 1.53 -1.33
H 1.88 -0.94 1.99
H 2.33 -1.70 0.46
H 3.56 -0.93 1.46